Geometry and vibrations (computed, gas phase, Å, at the energy minimum):

CC(=O)N[C@@]1(N)NCCCS1, C6H13N3OS

24
CC(=O)N[C@@]1(N)NCCCS1 C6H13N3OS
C -1.870 0.713 0.863
H -0.090 2.808 1.265
H -2.158 1.620 0.325
H 2.084 -2.351 -2.688
N -1.153 -0.165 -0.055
H -0.828 0.199 2.676
H 0.096 2.327 -1.087
C 0.973 -1.983 -0.850
H 1.322 -3.770 -1.938
C 1.838 -2.834 -1.745
H 0.736 2.130 2.662
H -2.793 0.201 1.133
H -1.054 1.402 -1.845
C 0.164 1.874 1.772
H 2.758 -3.062 -1.210
S 1.297 0.897 0.748
N -0.106 1.427 -1.493
C -1.095 1.098 2.117
H 1.215 -0.393 -2.127
H -1.734 1.715 2.755
C 0.093 0.347 -0.555
N 0.773 -0.709 -1.283
O 0.493 -2.425 0.182
H -0.962 -1.064 0.379

Harmonic vibrations (cm^-1): 32, 79, 86, 106, 175, 223, 244, 296, 312, 328, 358, 401, 422, 434, 487, 519, 562, 634, 649, 686, 717, 789, 840, 853, 892, 932, 954, 994, 1019, 1047, 1060, 1060, 1127, 1155, 1186, 1226, 1234, 1265, 1293, 1322, 1330, 1385, 1399, 1406, 1474, 1478, 1480, 1490, 1498, 1518, 1547, 1630, 1739, 3029, 3030, 3033, 3059, 3085, 3099, 3104, 3142, 3154, 3474, 3522, 3637, 3652
Zero-point energy: 5.541 eV
Entropy at 298.15 K (vibrations below 60 cm^-1 counted as 60): 444.9 J/(mol K)
Rotational constants (GHz): 1.659, 0.680, 0.663

NNc1cc[nH]n1, C3H6N4

13
NNc1cc[nH]n1 C3H6N4
C -0.656 0.068 -1.915
H 2.071 -0.264 0.907
H 0.228 0.880 2.271
H 1.403 -0.699 -1.778
C 0.510 -0.332 -1.308
H 0.156 -0.634 2.831
N 1.113 -0.483 1.122
N 0.779 0.035 2.399
N -0.969 0.295 0.304
C 0.252 -0.170 0.074
N -1.506 0.427 -0.934
H -2.445 0.762 -1.021
H -0.936 0.115 -2.952

Harmonic vibrations (cm^-1): 114, 225, 245, 348, 415, 482, 625, 645, 714, 751, 815, 860, 940, 969, 1018, 1066, 1109, 1194, 1226, 1309, 1352, 1403, 1475, 1502, 1544, 1606, 1705, 3262, 3280, 3453, 3550, 3594, 3707
Zero-point energy: 2.883 eV
Entropy at 298.15 K (vibrations below 60 cm^-1 counted as 60): 328.8 J/(mol K)
Rotational constants (GHz): 7.593, 2.085, 1.656

N#C/C=C\c1cccc(CCO)c1, C11H11NO

24
N#C/C=C\c1cccc(CCO)c1 C11H11NO
H -1.992 3.088 0.793
H -1.088 -3.235 1.820
C -0.101 0.026 -0.591
C -1.454 2.232 0.409
H -2.726 0.808 1.386
C -1.868 0.946 0.741
C 2.702 0.798 -1.583
C -1.644 -1.564 0.603
C 2.857 -0.271 -0.647
H -1.860 -2.142 -0.298
C 0.355 1.311 -0.890
H 1.245 -2.239 0.743
H -0.017 3.417 -0.659
C 1.575 1.525 -1.672
H -2.567 -1.508 1.183
C -0.608 -2.346 1.409
N 2.984 -1.122 0.129
C -0.350 2.419 -0.409
H 0.397 -0.836 -1.011
H -0.250 -1.743 2.247
H 1.585 2.370 -2.350
C -1.205 -0.173 0.238
H 3.562 1.027 -2.194
O 0.468 -2.788 0.603

Harmonic vibrations (cm^-1): 39, 53, 110, 119, 157, 170, 198, 274, 300, 322, 391, 402, 442, 472, 498, 520, 567, 629, 713, 717, 745, 755, 818, 872, 891, 922, 943, 967, 987, 995, 1015, 1017, 1052, 1085, 1115, 1172, 1185, 1196, 1220, 1257, 1262, 1330, 1347, 1366, 1394, 1415, 1425, 1471, 1480, 1510, 1520, 1624, 1652, 1657, 2270, 3029, 3040, 3081, 3092, 3170, 3175, 3181, 3202, 3207, 3212, 3797
Zero-point energy: 5.282 eV
Entropy at 298.15 K (vibrations below 60 cm^-1 counted as 60): 451.7 J/(mol K)
Rotational constants (GHz): 0.907, 0.820, 0.460

C=CC/C(=N\C)Oc1ccccc1, C11H13NO

26
C=CC/C(=N\C)Oc1ccccc1 C11H13NO
O 0.837 -0.899 -0.063
C 1.116 -0.519 2.235
C -1.330 -0.906 2.721
C -0.859 -1.064 -1.728
H -2.267 -1.188 -3.339
C 0.374 -0.575 -1.332
H -1.640 -0.415 1.807
C 1.172 0.159 -2.196
C 0.700 0.054 0.910
H -0.981 2.474 1.697
N 0.246 1.195 0.627
C -0.045 -1.025 3.049
H 2.127 0.529 -1.853
H -0.872 0.129 -4.901
H 1.811 -1.337 2.048
H 1.330 0.985 -4.164
H 1.659 0.233 2.810
H 0.350 1.848 2.673
C 0.068 2.181 1.673
C -1.306 -0.809 -3.020
H -1.450 -1.639 -1.029
H 0.222 -1.520 3.975
C -0.522 -0.070 -3.898
C 0.717 0.411 -3.484
H -2.102 -1.300 3.364
H 0.645 3.069 1.420

Harmonic vibrations (cm^-1): 19, 34, 58, 84, 86, 128, 172, 240, 257, 330, 346, 416, 419, 487, 495, 541, 582, 624, 638, 700, 716, 780, 823, 841, 864, 924, 940, 945, 968, 980, 1000, 1019, 1021, 1043, 1082, 1091, 1115, 1135, 1158, 1170, 1179, 1196, 1245, 1288, 1319, 1326, 1344, 1378, 1446, 1454, 1481, 1489, 1498, 1518, 1529, 1645, 1646, 1691, 1755, 3024, 3054, 3096, 3099, 3108, 3143, 3160, 3184, 3192, 3201, 3208, 3214, 3239
Zero-point energy: 5.866 eV
Entropy at 298.15 K (vibrations below 60 cm^-1 counted as 60): 472.1 J/(mol K)
Rotational constants (GHz): 1.635, 0.471, 0.436

O=C(O)C=C=CC1CC1, C7H8O2

17
O=C(O)C=C=CC1CC1 C7H8O2
C 0.963 0.858 -1.786
C -0.960 -0.741 1.735
H 1.392 0.808 0.390
C -1.115 -0.024 0.646
H 0.937 -0.220 -1.837
O -0.245 -2.776 2.711
C 1.226 1.475 -0.443
H -2.155 0.579 -1.018
H 0.356 -3.398 0.622
C -1.232 0.667 -0.456
C -0.379 -2.097 1.725
H -1.255 -0.375 2.708
C -0.157 1.522 -1.018
H 1.781 2.399 -0.408
O -0.001 -2.511 0.498
H 1.339 1.360 -2.664
H -0.495 2.473 -1.403

Harmonic vibrations (cm^-1): 42, 58, 62, 153, 189, 360, 365, 384, 492, 583, 621, 662, 694, 780, 810, 821, 844, 889, 899, 928, 999, 1055, 1077, 1086, 1126, 1140, 1203, 1206, 1233, 1284, 1384, 1398, 1442, 1472, 1513, 1796, 2015, 3147, 3149, 3152, 3174, 3195, 3236, 3249, 3780
Zero-point energy: 3.667 eV
Entropy at 298.15 K (vibrations below 60 cm^-1 counted as 60): 398.2 J/(mol K)
Rotational constants (GHz): 3.642, 0.847, 0.787

CSc1c[nH]cn1, C4H6N2S

13
CSc1c[nH]cn1 C4H6N2S
H -2.510 0.129 -2.515
H 1.618 1.811 1.722
N 1.583 -0.315 1.500
C -1.600 0.280 -1.938
H -1.563 1.299 -1.566
C 0.723 -1.163 0.845
S -1.675 -0.869 -0.549
H 2.409 -0.578 2.004
C 1.117 0.948 1.319
N 0.012 0.967 0.616
C -0.245 -0.354 0.313
H 0.865 -2.227 0.810
H -0.734 0.073 -2.561

Harmonic vibrations (cm^-1): 47, 145, 162, 283, 342, 489, 515, 649, 695, 734, 756, 838, 943, 953, 981, 997, 1087, 1131, 1212, 1237, 1334, 1352, 1459, 1472, 1495, 1521, 1553, 3054, 3148, 3161, 3262, 3289, 3680
Zero-point energy: 2.726 eV
Entropy at 298.15 K (vibrations below 60 cm^-1 counted as 60): 350.3 J/(mol K)
Rotational constants (GHz): 5.849, 1.518, 1.295